# Conformers (computed, gas phase, atoms numbered as in the SMILES, hydrogens last, ±0.004 eV)

## COC/C=C\C=C/Cl

conformer,shape,energy above the lowest (eV)
1,C1-O2-C3-C4 71°; O2-C3-C4-C5 -122°; C4-C5-C6-C7 -179°,0.000
2,C1-O2-C3-C4 -177°; O2-C3-C4-C5 -134°; C4-C5-C6-C7 -178°,0.012
3,C1-O2-C3-C4 -68°; O2-C3-C4-C5 -34°; C4-C5-C6-C7 -180°,0.018
4,C1-O2-C3-C4 180°; O2-C3-C4-C5 0°; C4-C5-C6-C7 180°,0.024
5,C1-O2-C3-C4 78°; O2-C3-C4-C5 127°; C4-C5-C6-C7 179°,0.070

## COC/C=C\C=C\Cl

conformer,shape,energy above the lowest (eV)
1,C1-O2-C3-C4 72°; O2-C3-C4-C5 -121°; C4-C5-C6-C7 -180°,0.000
2,C1-O2-C3-C4 178°; O2-C3-C4-C5 130°; C4-C5-C6-C7 -179°,0.011
3,C1-O2-C3-C4 -69°; O2-C3-C4-C5 -32°; C4-C5-C6-C7 179°,0.026
4,C1-O2-C3-C4 180°; O2-C3-C4-C5 0°; C4-C5-C6-C7 -180°,0.029

## OB(O)c1sccc1Sc1ccccc1

conformer,shape,energy above the lowest (eV)
1,H16-O1-B2-O3 180°; O1-B2-O3-H17 0°; O1-B2-C4-S5 178°; C7-C8-S9-C10 -72°; C8-S9-C10-C11 157°,0.000
2,H16-O1-B2-O3 180°; O1-B2-O3-H17 0°; O1-B2-C4-S5 179°; C7-C8-S9-C10 84°; C8-S9-C10-C11 13°,0.001
3,H16-O1-B2-O3 179°; O1-B2-O3-H17 180°; O1-B2-C4-S5 -1°; C7-C8-S9-C10 82°; C8-S9-C10-C11 12°,0.148
4,H16-O1-B2-O3 -4°; O1-B2-O3-H17 -2°; O1-B2-C4-S5 171°; C7-C8-S9-C10 -88°; C8-S9-C10-C11 -95°,0.418

## N#CCC(=O)CC(=O)CC#N

conformer,shape,energy above the lowest (eV)
1,C2-C3-C4-O5 -163°; C3-C4-C6-C7 54°; C4-C6-C7-O8 23°; C6-C7-C9-C10 -36°,0.000
2,C2-C3-C4-O5 0°; C3-C4-C6-C7 -113°; C4-C6-C7-O8 96°; C6-C7-C9-C10 -57°,0.132